Calculated bonds broken and formed (isolated molecules, 298.15 K, bond dissociation enthalpies in kJ/mol, from a machine-learned potential, ±2 kJ/mol):

CCCC(=O)NCC=O + methane (C) -> propanal (CCC=O) + CCCC(N)=O; broken C-N in CCCC(=O)NCC=O 375.6, C-H in methane (C) 438.0; formed C-C in propanal (CCC=O) 349.2, N-H in CCCC(N)=O 468.3; ΔH 813.6 - 817.5 = -3.9 kJ/mol

CCCC(=O)NCO + hydrogen chloride (Cl) -> CCCC(=O)NCCl + water (O); broken C-O in CCCC(=O)NCO 389.1, Cl-H in hydrogen chloride (Cl) 431.1; formed C-Cl in CCCC(=O)NCCl 327.9, O-H in water (O) 496.4; ΔH 820.2 - 824.3 = -4.1 kJ/mol

CCCC(=O)NC[N+](=O)[O-] + hydrogen peroxide (OO) -> O=C(CCCO)NC[N+](=O)[O-] + water (O); broken C-H in CCCC(=O)NC[N+](=O)[O-] 425.2, O-O in hydrogen peroxide (OO) 209.5; formed C-O in O=C(CCCO)NC[N+](=O)[O-] 405.7, H-O in water (O) 496.4; ΔH 634.7 - 902.1 = -267.4 kJ/mol